Bonds broken and formed (calculated, gas phase, 298.15 K, bond dissociation enthalpies in kJ/mol, ±2 kJ/mol)

OCC(Cl)C1CCC1 + C → CCC(Cl)C1CCC1 + O; broken C-O in OCC(Cl)C1CCC1 397.8, C-H in C 438.0; formed C-C in CCC(Cl)C1CCC1 375.8, O-H in O 496.4; ΔH 835.8 - 872.2 = -36.4 kJ/mol

C=CC(C)CC#N + ClCl → C=CC(C)(Cl)CC#N + Cl; broken C-H in C=CC(C)CC#N 353.8, Cl-Cl in ClCl 242.0; formed C-Cl in C=CC(C)(Cl)CC#N 290.8, H-Cl in Cl 431.1; ΔH 595.8 - 721.9 = -126.1 kJ/mol